**Isomers, computed (isolated molecules, 298.15 K)**

**C12H15N5O4 (±1.3 kJ/mol)**

| isomer | relative enthalpy (kJ/mol) |
| --- | --- |
| NC(=O)[C@]1(/N=C/c2ccc(C(=O)O)cn2)NC[C@H](O)CN1 | 3.4 |
| NC(=O)[C@]1(/N=C/c2ccc(C(=O)O)cn2)NC[C@@H](O)CN1 | 0.0 |
| NC(=O)[C@]1(/N=C\c2ccc(C(=O)O)cn2)NC[C@@H](O)CN1 | 29.7 |

**C5H8N2O2 (±0.8 kJ/mol)**

| isomer | relative enthalpy (kJ/mol) |
| --- | --- |
| NC(=O)C/N=C/CC=O | 0.0 |
| NC(=O)C/N=C\CC=O | 8.9 |

**C5H13PSi (±1.4 kJ/mol)**

| isomer | relative enthalpy (kJ/mol) |
| --- | --- |
| C[Si](C)(C)/C=C/P | 0.0 |
| C/C([SiH3])=C/P(C)C | 83.2 |
| CP(C)[C@@H]1C[C@H]1[SiH3] | 104.0 |
| CP(C)/C=C/C[SiH3] | 79.7 |

**C14H18FN5O (±1.3 kJ/mol)**

| isomer | relative enthalpy (kJ/mol) |
| --- | --- |
| CN(c1nonc1F)[C@@H]1NC[C@H]1CCCc1ccccn1 | 0.0 |
| CN(c1nonc1F)[C@@H]1NC[C@@H]1CCCc1ccccn1 | 2.8 |

**C5H12N2O2 (±0.8 kJ/mol)**

| isomer | relative enthalpy (kJ/mol) |
| --- | --- |
| COCC/C(CN)=N\O | 0.0 |
| COCC/C(CN)=N/O | 1.9 |

**C17H24N2O2S (±1.3 kJ/mol)**

| isomer | relative enthalpy (kJ/mol) |
| --- | --- |
| O=S(=O)(N[C@@H]1CCCC[C@H]2CCN[C@H]21)c1ccc2c(c1)CC2 | 3.7 |
| O=S(=O)(N[C@@H]1CCCC[C@@H]2CCN[C@@H]21)c1ccc2c(c1)CC2 | 5.9 |
| O=S(=O)(N[C@@H]1CCCC[C@@H]2CCN[C@H]21)c1ccc2c(c1)CC2 | 2.2 |
| O=S(=O)(N[C@@H]1CCCC[C@H]2CCN[C@@H]21)c1ccc2c(c1)CC2 | 0.0 |

**C3BrF3N2O (±1.9 kJ/mol)**

| isomer | relative enthalpy (kJ/mol) |
| --- | --- |
| FC(F)(F)c1noc(Br)n1 | 0.0 |
| Fc1nc(C(F)(F)Br)no1 | 41.6 |

**C14H23FN3O2P (±1.3 kJ/mol)**

| isomer | relative enthalpy (kJ/mol) |
| --- | --- |
| CP(C)[C@@H]1CCC[C@@H](F)C[C@@H]1C(=O)CNc1conc1N | 10.2 |
| CP(C)[C@@H]1CCC[C@@H](F)C[C@H]1C(=O)CNc1conc1N | 3.2 |
| CP(C)[C@@H]1CCC[C@H](F)C[C@@H]1C(=O)CNc1conc1N | 10.2 |
| CP(C)[C@@H]1CCC[C@H](F)C[C@H]1C(=O)CNc1conc1N | 0.0 |